A distorted molecule, calculated positions (Å) and forces (eV/Å, ±0.009). Atoms in the order of the SMILES, hydrogens last

C=C(/C=C\CCO)c1ccc(C#N)cc1

Energy above the relaxed shape: 1.405 eV

atom x y z Fx Fy Fz
C1 0.567 -1.807 -2.227 -0.042 0.009 0.071
C2 -0.031 -0.833 -1.522 0.369 -0.140 0.103
C3 -0.494 0.386 -2.209 -0.017 -0.004 0.051
C4 -0.560 1.639 -1.729 0.003 0.023 0.041
C5 -0.090 2.149 -0.401 0.013 -0.028 -0.025
C6 1.375 2.580 -0.493 -0.007 -0.020 -0.019
O7 2.232 1.488 -0.770 -0.009 0.015 -0.010
C8 -0.265 -1.019 -0.070 -4.317 1.113 -1.691
C9 -1.553 -0.876 0.454 -0.867 0.246 -0.480
C10 -1.797 -1.088 1.800 -0.054 0.004 0.082
C11 -0.741 -1.435 2.648 -0.414 -0.081 0.899
C12 -0.988 -1.643 4.045 -0.151 0.029 0.065
N13 -1.191 -1.809 5.174 0.026 -0.012 0.019
C14 0.550 -1.572 2.138 -2.149 -0.475 4.559
C15 0.580 -1.351 0.864 10.854 -0.975 -4.658
H16 0.722 -1.707 -3.293 -0.020 -0.005 0.014
H17 0.899 -2.719 -1.751 0.024 0.023 0.003
H18 -0.768 0.240 -3.248 0.001 -0.013 0.014
H19 -0.899 2.399 -2.425 0.003 0.006 -0.012
H20 -0.174 1.398 0.381 0.003 0.013 -0.003
H21 -0.687 3.013 -0.106 -0.020 0.008 0.005
H22 1.701 2.982 0.463 0.005 0.007 0.011
H23 1.490 3.365 -1.248 -0.005 0.002 0.004
H24 1.930 1.082 -1.588 0.013 0.004 0.022
H25 -2.366 -0.598 -0.204 -0.119 0.015 0.062
H26 -2.795 -0.986 2.203 0.041 -0.004 -0.017
H27 1.363 -1.827 2.802 0.120 0.043 -0.384
H28 1.784 -1.438 0.390 -3.284 0.198 1.274